## Isomers of C19H27NO2Si (computed, gas phase, 298.15 K, ±0.3 kcal/mol)

isomer: enthalpy above the lowest of these (kcal/mol)
CC[Si@](C)(C[C@@H](C#N)CCC1CC1)c1ccccc1C(=O)OC: 1.3
CC[Si@](C)(C[C@H](C#N)CCC1CC1)c1ccccc1C(=O)OC: 0.0